**Computed conformers (gas phase, atoms numbered as in the SMILES, hydrogens last, ±0.004 eV)**

O[C@H]([C@H]1CCC[C@@H]2CCN[C@@H]21)[C@H]1[C@H]2CC[C@H]2CCCC[C@@H]1O

conformer	shape	relative energy (eV)
1	H23-O1-C2-C3 -171°; O1-C2-C3-C4 -20°; O1-C2-C12-C13 59°; C20-C21-O22-H55 156°; C2 on C3 equatorial; C8 on C7 axial; N10 on C11 equatorial; hydrogen bond O22-H···N10 1.96 Å	0.000
2	H23-O1-C2-C3 -73°; O1-C2-C3-C4 -90°; O1-C2-C12-C13 -173°; C20-C21-O22-H55 177°; C2 on C3 equatorial; C8 on C7 axial; N10 on C11 equatorial; hydrogen bond O22-H···O1 1.83 Å	0.115
3	H23-O1-C2-C3 70°; O1-C2-C3-C4 -15°; O1-C2-C12-C13 67°; C20-C21-O22-H55 150°; hydrogen bond O22-H···N10 2.04 Å	0.250
4	H23-O1-C2-C3 78°; O1-C2-C3-C4 43°; O1-C2-C12-C13 -125°; C20-C21-O22-H55 -67°; C2 on C3 equatorial; C8 on C7 axial; N10 on C11 equatorial; hydrogen bond O1-H···O22 1.89 Å	0.259
5	H23-O1-C2-C3 -82°; O1-C2-C3-C4 -66°; O1-C2-C12-C13 42°; C20-C21-O22-H55 -66°; C2 on C3 equatorial; C8 on C7 axial; N10 on C11 equatorial	0.303

O[C@H]([C@@H]1CCC[C@H]2CCN[C@H]21)[C@H]1[C@H]2CC[C@H]2CCCC[C@@H]1O

conformer	shape	relative energy (eV)
1	H23-O1-C2-C3 -32°; O1-C2-C3-C4 170°; O1-C2-C12-C13 -83°; C20-C21-O22-H55 177°; hydrogen bond O1-H···N10 1.90 Å; hydrogen bond O22-H···O1 1.93 Å	0.000
2	H23-O1-C2-C3 -30°; O1-C2-C3-C4 170°; O1-C2-C12-C13 -68°; C20-C21-O22-H55 -166°; hydrogen bond O1-H···N10 1.90 Å; hydrogen bond O22-H···O1 1.88 Å	0.113
3	H23-O1-C2-C3 -174°; O1-C2-C3-C4 64°; O1-C2-C12-C13 165°; C20-C21-O22-H55 51°; C2 on C3 axial; C8 on C7 equatorial; N10 on C11 axial; hydrogen bond O1-H···O22 1.86 Å	0.150
4	H23-O1-C2-C3 -179°; O1-C2-C3-C4 65°; O1-C2-C12-C13 165°; C20-C21-O22-H55 154°; C2 on C3 axial; C8 on C7 equatorial; N10 on C11 axial; hydrogen bond O1-H···O22 1.89 Å	0.160
5	H23-O1-C2-C3 -30°; O1-C2-C3-C4 174°; O1-C2-C12-C13 -62°; C20-C21-O22-H55 -54°; hydrogen bond O1-H···N10 1.91 Å	0.262